Computed reaction thermochemistry (isolated molecules, 298.15 K, ±0.02 eV):

| reaction | type | heat of reaction (eV) |
| --- | --- | --- |
| CC(N)CCC(=O)O → CCC(C)N + O=C=O | loss of carbon dioxide | -0.265 |
| CC(N)CCC(=O)O + ClCl → CC(N)CC(Cl)C(=O)O + Cl | chlorination of a saturated carbon | -1.127 |
| CC(N)CCC(=O)O + CN → CNC(=O)CCC(C)N + O | condensation of the acid with methylamine | -0.244 |
| CC(N)CCC(=O)O + ClCl → CC(N)(Cl)CCC(=O)O + Cl | chlorination of a saturated carbon | -1.600 |
| CC(N)CCC(=O)O + CO → COC(=O)CCC(C)N + O | esterification with methanol | -0.239 |
| CC(N)CCC(=O)O + C → CCCC(C)N + O=CO | exchange of groups with methane | 0.452 |
| CC(N)CCC(=O)O + C → CC(=O)O + CCC(C)N | exchange of groups with methane | 0.129 |
| C#CC1(C#N)CCCN1 + [H][H] → C=CC1(C#N)CCCN1 | hydrogenation of the C#C bond to C=C | -1.995 |
| C#CC1(C#N)CCCN1 + C → C#C + CC1(C#N)CCCN1 | exchange of groups with methane | 0.005 |
| C#CC1(C#N)CCCN1 + O → C#CC1(C(N)=O)CCCN1 | addition of water to the C≡N bond | -0.990 |
| C#CC1(C#N)CCCN1 + ClCl → C#CC1(C#N)NCCC1Cl + Cl | chlorination of a saturated carbon | -1.180 |
| C#CC1(C#N)CCCN1 + C → C#CC1(C)CCCN1 + C#N | exchange of groups with methane | 0.128 |
| C#CC1(C#N)CCCN1 + ClCl → C#CC1(C#N)CCC(Cl)N1 + Cl | chlorination of a saturated carbon | -1.473 |
| NC=CC=C[N+](=O)[O-] + C=CC=C → NC=CC1CC=CCC1[N+](=O)[O-] | Diels-Alder reaction with 1,3-butadiene | -1.572 |
| NC=CC=C[N+](=O)[O-] + C=C → NC1C=CC([N+](=O)[O-])CC1 | Diels-Alder reaction with ethylene | -1.437 |
| NC=CC=C[N+](=O)[O-] + Br → NC(Br)CC=C[N+](=O)[O-] | addition of hydrogen bromide to the C=C bond | -0.419 |
| NC=CC=C[N+](=O)[O-] + O → NC=CCC(O)[N+](=O)[O-] | addition of water to the C=C bond | -0.388 |
| NC=CC=C[N+](=O)[O-] + C=CC=C → NC1CC=CCC1C=C[N+](=O)[O-] | Diels-Alder reaction with 1,3-butadiene | -1.265 |
| NC=CC=C[N+](=O)[O-] + [H][H] → NC=CCC[N+](=O)[O-] | hydrogenation of the C=C bond | -1.061 |
| NC=CC=C[N+](=O)[O-] + BrBr → NC(Br)C(Br)C=C[N+](=O)[O-] | addition of bromine to the C=C bond | -0.770 |
| SC1=CC(Cl)C1 + Cl → SC1CC(Cl)C1Cl | addition of hydrogen chloride to the C=C bond | -0.725 |
| SC1=CC(Cl)C1 + BrBr → SC1(Br)CC(Cl)C1Br | addition of bromine to the C=C bond | -1.233 |
| SC1=CC(Cl)C1 + ClCl → SC1=CC(Cl)(Cl)C1 + Cl | chlorination of a saturated carbon | -1.215 |
| SC1=CC(Cl)C1 + O → OC1(S)CC(Cl)C1 | addition of water to the C=C bond | -0.668 |
| SC1=CC(Cl)C1 + O → OC1C(S)CC1Cl | addition of water to the C=C bond | -0.596 |
| SC1=CC(Cl)C1 + Br → SC1(Br)CC(Cl)C1 | addition of hydrogen bromide to the C=C bond | -0.737 |
| SC1=CC(Cl)C1 + Cl → SC1(Cl)CC(Cl)C1 | addition of hydrogen chloride to the C=C bond | -0.673 |
| SC1=CC(Cl)C1 + O → OC1C=C(S)C1 + Cl | exchange of chlorine for hydroxyl | 0.198 |
| CS(=O)CN=C=S + ClCl → CS(=O)C(Cl)N=C=S + Cl | chlorination of a saturated carbon | -1.120 |
| CS(=O)CN=C=S + ClCl → O=S(CCl)CN=C=S + Cl | chlorination of a saturated carbon | -1.087 |
| NCN1CCC(F)CC1 + ClCl → NC(Cl)N1CCC(F)CC1 + Cl | chlorination of a saturated carbon | -1.601 |
| NCN1CCC(F)CC1 + ClCl → NCN1CCC(F)CC1Cl + Cl | chlorination of a saturated carbon | -1.545 |
| CC(=O)ON=CC(C)C + [H][H] → CC(=O)ONCC(C)C | hydrogenation of the C=N bond | -0.818 |
| CC(=O)ON=CC(C)C + C → CC=NOC(C)=O + CCC | exchange of groups with methane | 0.167 |
| CC(=O)ON=CC(C)C + ClCl → CC(=O)ON=CC(C)(C)Cl + Cl | chlorination of a saturated carbon | -1.342 |
| CC(=O)ON=CC(C)C + C → C=NOC(C)=O + CC(C)C | exchange of groups with methane | 0.325 |
| CC(=O)ON=CC(C)C + ClCl → CC(=O)ON=CC(C)CCl + Cl | chlorination of a saturated carbon | -1.209 |
| COC1CCCC(C)C1 + ClCl → CC1CCCC(OCCl)C1 + Cl | chlorination of a saturated carbon | -1.432 |
| COC1CCCC(C)C1 + ClCl → COC1CCC(Cl)C(C)C1 + Cl | chlorination of a saturated carbon | -1.389 |
| C=CC(O)C=CC(C)=O + Br → CC(=O)C=CC(O)C(C)Br | addition of hydrogen bromide to the C=C bond | -0.885 |
| C=CC(O)C=CC(C)=O + [H][H] → C=CC(O)CCC(C)=O | hydrogenation of the C=C bond | -1.309 |
| C=CC(O)C=CC(C)=O + C → C=C + CC(=O)C=CC(C)O | exchange of groups with methane | 0.163 |
| C=CC(O)C=CC(C)=O + [H][H] → C=CC(O)C=CC(C)O | hydrogenation of the C=O bond | -0.503 |
| C=CC(O)C=CC(C)=O + Br → C=CC(O)C(Br)CC(C)=O | addition of hydrogen bromide to the C=C bond | -0.757 |
| C=CC(O)C=CC(C)=O + O → C=CC(O)C(O)CC(C)=O | addition of water to the C=C bond | -0.576 |
| C=CC(O)C=CC(C)=O + C=CC=C → C=CC(O)C1CC=CCC1C(C)=O | Diels-Alder reaction with 1,3-butadiene | -1.677 |
| C=CC(O)C=CC(C)=O → C=CC(=O)C=CC(C)=O + [H][H] | loss of hydrogen from the alcohol | 0.586 |
| CC(O)=CC(=O)O + C → C=C(C)O + CC(=O)O | exchange of groups with methane | 0.627 |
| CC(O)=CC(=O)O → C=C(C)O + O=C=O | loss of carbon dioxide | 0.232 |
| CC(O)=CC(=O)O + [H][H] → CC(O)CC(=O)O | hydrogenation of the C=C bond | -0.642 |
| CC(O)=CC(=O)O + O → CC(O)C(O)C(=O)O | addition of water to the C=C bond | 0.217 |
| CC(O)=CC(=O)O + C=CC=C → CC1(O)CC=CCC1C(=O)O | Diels-Alder reaction with 1,3-butadiene | -1.158 |
| CC(O)=CC(=O)O + BrBr → CC(O)(Br)C(Br)C(=O)O | addition of bromine to the C=C bond | -0.492 |
| CC(O)=CC(=O)O + C → CC=C(C)O + O=CO | exchange of groups with methane | 0.914 |
| CC(O)=CC(=O)O + Br → CC(O)(Br)CC(=O)O | addition of hydrogen bromide to the C=C bond | -0.284 |
| C=CN(C)CC + [H][H] → CCN(C)CC | hydrogenation of the C=C bond | -1.037 |
| C=CN(C)CC + C → C=CN(C)C + CC | exchange of groups with methane | 0.181 |
| C=CN(C)CC + Cl → CCN(C)CCCl | addition of hydrogen chloride to the C=C bond | -0.344 |
| C=CN(C)CC + BrBr → CCN(C)C(Br)CBr | addition of bromine to the C=C bond | -1.300 |
| C=CN(C)CC + Br → CCN(C)CCBr | addition of hydrogen bromide to the C=C bond | -0.444 |
| C=CN(C)CC + O → CCN(C)C(C)O | addition of water to the C=C bond | -0.449 |
| C=CN(C)CC + O → CCN(C)CCO | addition of water to the C=C bond | -0.192 |
| C=CN(C)CC + Br → CCN(C)C(C)Br | addition of hydrogen bromide to the C=C bond | -0.866 |
| CSC1C=COC1 + O → CSC1COCC1O | addition of water to the C=C bond | -0.182 |
| CSC1C=COC1 + O → CSC1COC(O)C1 | addition of water to the C=C bond | -0.596 |
| CSC1C=COC1 + BrBr → CSC1COC(Br)C1Br | addition of bromine to the C=C bond | -1.117 |
| CSC1C=COC1 + Cl → CSC1COC(Cl)C1 | addition of hydrogen chloride to the C=C bond | -0.611 |
| CSC1C=COC1 + ClCl → CSC1(Cl)C=COC1 + Cl | chlorination of a saturated carbon | -1.242 |
| CSC1C=COC1 + Br → CSC1COC(Br)C1 | addition of hydrogen bromide to the C=C bond | -0.682 |
| CSC1C=COC1 + Br → CSC1COCC1Br | addition of hydrogen bromide to the C=C bond | -0.489 |
| CSC1C=COC1 + Cl → CSC1COCC1Cl | addition of hydrogen chloride to the C=C bond | -0.401 |